**Conformers, computed (isolated molecules, atoms numbered as in the SMILES, hydrogens last, ±0.4 kJ/mol)**

CC(=O)Oc1nc2ccc(N(C)C)cc2[nH]1

{"conformer": "1", "shape": "C1-C2-O4-C5 180°; C2-O4-C5-N6 179°; C9-C10-N11-C12 -174°; hydrogen bond N16-H···O3 2.02 Å", "delta_e_kj_per_mol": 0.00}
{"conformer": "2", "shape": "C1-C2-O4-C5 -180°; C2-O4-C5-N6 -177°; C9-C10-N11-C12 -24°; hydrogen bond N16-H···O3 2.03 Å", "delta_e_kj_per_mol": 0.63}
{"conformer": "3", "shape": "C1-C2-O4-C5 -179°; C2-O4-C5-N6 180°; C9-C10-N11-C12 -116°; hydrogen bond N16-H···O3 2.02 Å", "delta_e_kj_per_mol": 10.62}

CC(=O)[C@H]1O[C@H]1c1ccc(F)cc1

{"conformer": "1", "shape": "C1-C2-C4-O5 0°; O5-C6-C7-C8 138°", "delta_e_kj_per_mol": 0.00}
{"conformer": "2", "shape": "C1-C2-C4-O5 -4°; O5-C6-C7-C8 -24°", "delta_e_kj_per_mol": 0.32}
{"conformer": "3", "shape": "C1-C2-C4-O5 -177°; O5-C6-C7-C8 8°", "delta_e_kj_per_mol": 3.31}

C(#C[C@H]1CC[C@@H]2CCOC[C@H]2C1)c1cc[nH]c1

{"conformer": "1", "shape": "C2 on C3 equatorial; C7 on C6 equatorial; C10 on C11 equatorial; C5 on C6 equatorial; C12 on C11 equatorial", "delta_e_kj_per_mol": 0.00}
{"conformer": "2", "shape": "differs in other angles", "delta_e_kj_per_mol": 24.38}
{"conformer": "3", "shape": "differs in other angles", "delta_e_kj_per_mol": 24.77}

Cc1cncc(CCC[C@H]2CCCO[C@H]2C(F)(F)F)c1

{"conformer": "1", "shape": "C5-C6-C7-C8 110°; C6-C7-C8-C9 -64°; C7-C8-C9-C10 173°; C8-C9-C10-C11 52°; O14-C15-C16-F17 52°; C9 on C10 axial; C16 on C15 equatorial", "delta_e_kj_per_mol": 0.00}
{"conformer": "2", "shape": "C5-C6-C7-C8 -103°; C6-C7-C8-C9 179°; C7-C8-C9-C10 177°; C8-C9-C10-C11 140°; O14-C15-C16-F17 57°; C9 on C10 axial; C16 on C15 equatorial", "delta_e_kj_per_mol": 0.36}
{"conformer": "3", "shape": "C5-C6-C7-C8 -104°; C6-C7-C8-C9 61°; C7-C8-C9-C10 -87°; C8-C9-C10-C11 145°; O14-C15-C16-F17 177°; C9 on C10 axial; C16 on C15 equatorial", "delta_e_kj_per_mol": 0.57}
{"conformer": "4", "shape": "C5-C6-C7-C8 23°; C6-C7-C8-C9 176°; C7-C8-C9-C10 172°; C8-C9-C10-C11 53°; O14-C15-C16-F17 172°; C9 on C10 axial; C16 on C15 equatorial", "delta_e_kj_per_mol": 3.85}
{"conformer": "5", "shape": "C5-C6-C7-C8 -89°; C6-C7-C8-C9 -179°; C7-C8-C9-C10 176°; C8-C9-C10-C11 66°; O14-C15-C16-F17 83°; C9 on C10 equatorial; C16 on C15 axial", "delta_e_kj_per_mol": 4.59}

CN[C@H](C(=O)N([C@H]1CN[C@](F)([N+](=O)[O-])[C@H]1Cl)C(F)(F)F)C(F)F

{"conformer": "1", "shape": "C1-N2-C3-C4 -160°; N2-C3-C4-O5 -131°; C3-C4-N6-C7 -162°; C4-N6-C7-C8 -65°; N9-C10-N12-O13 -157°", "delta_e_kj_per_mol": 0.00}
{"conformer": "2", "shape": "C1-N2-C3-C4 -169°; N2-C3-C4-O5 -129°; C3-C4-N6-C7 16°; C4-N6-C7-C8 130°; N9-C10-N12-O13 -162°", "delta_e_kj_per_mol": 0.07}
{"conformer": "3", "shape": "C1-N2-C3-C4 -72°; N2-C3-C4-O5 -25°; C3-C4-N6-C7 174°; C4-N6-C7-C8 150°; N9-C10-N12-O13 11°", "delta_e_kj_per_mol": 0.44}
{"conformer": "4", "shape": "C1-N2-C3-C4 60°; N2-C3-C4-O5 -130°; C3-C4-N6-C7 17°; C4-N6-C7-C8 126°; N9-C10-N12-O13 -77°", "delta_e_kj_per_mol": 0.80}
{"conformer": "5", "shape": "C1-N2-C3-C4 59°; N2-C3-C4-O5 -131°; C3-C4-N6-C7 17°; C4-N6-C7-C8 126°; N9-C10-N12-O13 14°", "delta_e_kj_per_mol": 2.82}

CN[C@H](C(=O)N([C@H]1CN[C@](F)([N+](=O)[O-])[C@@H]1Cl)C(F)(F)F)C(F)F

{"conformer": "1", "shape": "C1-N2-C3-C4 -158°; N2-C3-C4-O5 -130°; C3-C4-N6-C7 -162°; C4-N6-C7-C8 -71°; N9-C10-N12-O13 -45°", "delta_e_kj_per_mol": 0.00}
{"conformer": "2", "shape": "C1-N2-C3-C4 43°; N2-C3-C4-O5 -82°; C3-C4-N6-C7 -174°; C4-N6-C7-C8 -61°; N9-C10-N12-O13 -48°", "delta_e_kj_per_mol": 1.99}
{"conformer": "3", "shape": "C1-N2-C3-C4 45°; N2-C3-C4-O5 -85°; C3-C4-N6-C7 -166°; C4-N6-C7-C8 -66°; N9-C10-N12-O13 135°", "delta_e_kj_per_mol": 2.13}
{"conformer": "4", "shape": "C1-N2-C3-C4 61°; N2-C3-C4-O5 -102°; C3-C4-N6-C7 -21°; C4-N6-C7-C8 120°; N9-C10-N12-O13 -46°", "delta_e_kj_per_mol": 4.03}
{"conformer": "5", "shape": "C1-N2-C3-C4 -71°; N2-C3-C4-O5 -28°; C3-C4-N6-C7 173°; C4-N6-C7-C8 111°; N9-C10-N12-O13 -48°", "delta_e_kj_per_mol": 4.58}